## Bond dissociation enthalpies of Fc1ccc(N2C=CCC2)cc1, calculated (isolated molecules, 298.15 K, some bonds left out, ±2 kJ/mol)

| bond | radicals formed | bond dissociation enthalpy (kJ/mol) |
| --- | --- | --- |
| C-F | [F] + [c]1ccc(N2C=CCC2)cc1 | 529.4 |
| C-H | Fc1ccc(N2C=[C]CC2)cc1 + [H] | 492.7 |
| C-H | Fc1ccc(N2[C]=CCC2)cc1 + [H] | 482.9 |
| C-H | Fc1[c]cc(N2C=CCC2)cc1 + [H] | 480.5 |
| C-H | Fc1ccc(N2[CH]CC=C2)cc1 + [H] | 371.2 |
| C-N | Fc1cc[c]cc1 + C1=C[N]CC1 | 343.3 |
| C-H | Fc1ccc(N2C=C[CH]C2)cc1 + [H] | 332.1 |